# Calculated geometry (gas phase, Å, at the energy minimum)

## CS(=O)(=O)[C@@H]1C(=O)OC[C@H]1CC(=O)O, C7H10O6S

24
CS(=O)(=O)[C@@H]1C(=O)OC[C@H]1CC(=O)O
H 2.1443 0.8023 -0.0112
O 0.0209 -1.3677 -2.5229
C -0.4799 -0.3994 -0.1513
H 1.5795 2.4545 -0.0297
H -1.2622 2.1922 0.7858
C 1.3035 1.4402 0.2638
C -1.1851 1.8589 -0.2472
H -0.3381 -0.6664 0.8957
O -2.3100 1.0122 -0.5327
H -1.2391 2.7087 -0.9211
C -1.9719 -0.2866 -0.4380
C -0.3691 -3.1565 -0.6667
C 1.1948 1.4129 1.7636
H 2.1790 1.8338 3.2919
O 0.2554 1.0104 2.4039
O 2.3074 1.8990 2.3369
O 1.7221 -1.6035 -0.7347
O -2.7612 -1.1769 -0.5531
H 0.1176 -3.9106 -1.2815
H -0.1536 -3.3250 0.3846
H 0.2795 1.0129 -1.5481
S 0.3477 -1.6260 -1.1522
C 0.0557 0.9946 -0.4790
H -1.4372 -3.1141 -0.8568

Rotational constants (GHz): 0.887, 0.508, 0.396

## COC[C@H]1CC[C@H](CC#N)CC1, C10H17NO

29
COC[C@H]1CC[C@H](CC#N)CC1
H -0.0629 1.0471 1.5689
C -0.7404 0.0450 -0.9267
O -2.6534 -1.7608 0.2870
H -1.6508 -1.4557 2.0618
C 1.5203 1.1379 -0.7218
H -4.4405 -1.1003 1.0991
H -4.4678 -2.6459 0.2214
H 1.0691 -0.6002 -1.8960
H 2.3898 0.9887 1.2495
N 4.4376 2.9167 -0.0249
C 0.5820 0.3424 -1.6233
C -0.5232 -0.6903 0.3920
C 3.7464 2.2471 -0.6658
H -1.2595 0.9877 -0.7202
H -0.0630 -1.6606 0.1744
H 2.6570 1.8997 -2.4028
C 0.4190 0.1033 1.2925
C 1.7415 0.4029 0.5961
C 2.8410 1.4055 -1.4483
H 1.0528 2.1038 -0.5036
C -1.8329 -0.9542 1.1021
H -3.7567 -2.5594 1.8480
H -2.3395 -0.0020 1.3170
H 0.6023 -0.4417 2.2205
H 3.3469 0.4618 -1.6610
C -3.8914 -2.0262 0.9018
H -1.3909 -0.5422 -1.5733
H 0.4051 0.8885 -2.5524
H 2.2622 -0.5385 0.3880

Rotational constants (GHz): 3.137, 0.352, 0.328

## CO[P@@H]CN(C)C, C4H12NOP

19
CO[P@@H]CN(C)C
H 0.5608 1.3450 1.0410
H -1.6624 1.1760 1.5053
H -1.9632 2.1104 0.0238
H 1.7834 -2.8296 0.2435
C -1.8569 1.0954 0.4375
C 0.4922 1.0279 -0.0002
H -1.9931 -0.3697 -1.7408
C 1.3963 -2.2484 1.0818
C -1.0691 0.1925 -1.6175
H 1.6803 -2.7263 2.0148
H -1.1806 1.1637 -2.1257
H 0.3102 -2.1953 1.0122
P 1.8955 -0.1220 -0.3263
O 1.9620 -0.9397 1.0961
H 0.6003 1.9262 -0.6353
N -0.7840 0.3543 -0.2023
H -0.2628 -0.3566 -2.0997
H 2.8904 0.8282 -0.0040
H -2.7993 0.5682 0.2957

Rotational constants (GHz): 3.397, 1.258, 1.159

## C=CCC(=O)[C@@H](O)CC(C)=O, C8H12O3

23
C=CCC(=O)[C@@H](O)CC(C)=O
C -1.2341 1.5331 -0.5204
H 1.0651 -2.7645 1.1974
C 0.1016 1.2982 0.1673
H -3.4184 1.1878 -2.1503
H 2.1128 -0.7773 -0.1325
H -1.3057 2.5836 -0.8127
C -2.7562 0.3242 -2.2025
H 2.3675 -3.0963 3.2253
O -0.3848 0.3378 -2.3939
C 1.6645 -1.9585 1.6000
C -1.3692 0.6942 -1.7726
H 2.2028 0.1126 1.3583
H -3.1348 -0.4193 -1.4992
O 1.2007 1.7400 -0.5989
C 1.6376 -0.6684 0.8480
O -0.7438 -0.8778 0.6716
H 2.9667 -1.3508 3.1417
C 0.2366 -0.1723 0.5742
H -2.7446 -0.0907 -3.2050
H -2.0598 1.3174 0.1551
H 0.1332 1.8717 1.0978
H 1.0932 1.3206 -1.4627
C 2.3691 -2.1452 2.7138

Rotational constants (GHz): 2.139, 0.605, 0.545